Relaxed molecules: computed positions (nm); atoms in the order of the SMILES, hydrogens last

O=C(Br)CCC(=O)CCl

atom x y z
O1 0.0005 -0.1391 -0.1769
C2 0.0357 -0.1930 -0.0777
Br3 0.0453 -0.3881 -0.0682
C4 0.0785 -0.1275 0.0507
C5 0.0668 0.0234 0.0410
C6 -0.0776 0.0666 0.0300
O7 -0.1690 -0.0046 0.0643
C8 -0.1079 0.2021 -0.0305
Cl9 0.0084 0.3271 0.0196
H10 0.1809 -0.1591 0.0709
H11 0.0160 -0.1677 0.1302
H12 0.1231 0.0627 -0.0438
H13 0.1088 0.0702 0.1302
H14 -0.1020 0.1936 -0.1389
H15 -0.2074 0.2333 -0.0009

FC(F)(F)c1cccc(C2CC2)c1

atom x y z
F1 -0.2326 -0.3273 0.0425
C2 -0.1503 -0.2571 -0.0360
F3 -0.0379 -0.3285 -0.0495
F4 -0.2074 -0.2522 -0.1574
C5 -0.1237 -0.1199 0.0181
C6 -0.2173 -0.0587 0.1007
C7 -0.1925 0.0702 0.1459
C8 -0.0760 0.1363 0.1089
C9 0.0183 0.0754 0.0260
C10 0.1416 0.1485 -0.0115
C11 0.2017 0.1315 -0.1489
C12 0.2720 0.0748 -0.0296
C13 -0.0072 -0.0540 -0.0192
H14 -0.3072 -0.1112 0.1293
H15 -0.2640 0.1192 0.2105
H16 -0.0575 0.2367 0.1448
H17 0.1490 0.2475 0.0313
H18 0.1517 0.0629 -0.2156
H19 0.2437 0.2189 -0.1961
H20 0.3619 0.1237 0.0047
H21 0.2699 -0.0322 -0.0154
H22 0.0638 -0.1048 -0.0831

C=C(/C=C\COC)CCl

atom x y z
C1 0.0896 0.1150 -0.1753
C2 0.0459 -0.0094 -0.1529
C3 -0.0877 -0.0406 -0.1003
C4 -0.1459 0.0165 0.0059
C5 -0.0859 0.1188 0.0974
O6 -0.1062 0.0838 0.2330
C7 -0.0264 -0.0264 0.2714
C8 0.1333 -0.1265 -0.1848
Cl9 0.1761 -0.2167 -0.0354
H10 0.1893 0.1334 -0.2129
H11 0.0256 0.2005 -0.1587
H12 -0.1411 -0.1201 -0.1513
H13 -0.2450 -0.0167 0.0345
H14 0.0208 0.1316 0.0771
H15 -0.1350 0.2153 0.0844
H16 -0.0493 -0.1156 0.2126
H17 0.0800 -0.0035 0.2590
H18 -0.0473 -0.0457 0.3761
H19 0.0826 -0.1981 -0.2491
H20 0.2266 -0.0957 -0.2307